One bond to hydrogen stretched or pressed, computed positions (Å) and forces (eV/Å, ±0.009). Atoms in the order of the SMILES, hydrogens last

molecule,bond,relaxed length (Å),length (Å),"force on H, away from its neighbour (eV/Å)",energy above the relaxed shape (eV)
C=C[C@H](CC(=O)O)N/C=C/OC(F)(F)F,C10–H25,1.078,1.184,-2.880,0.171
O=P(O)(O)C/C=C\CC(F)(F)F,C5–H16,1.090,1.416,-4.521,0.996
C#CCC[C@H](O)[C@@H](O)CC#N,C4–H16,1.091,1.311,-3.892,0.525
CC(=O)C[C@H]1C[C@@H]1/C=C/OC(F)(F)F,C6–H21,1.080,0.951,6.644,0.377
C=C(C)CBc1ccc(Cl)cc1,C12–H24,1.083,1.299,-4.162,0.550
O=C(O)[C@H](O)C[C@H]1CO1,C6–H13,1.091,0.960,6.331,0.365
O[C@H](C[SiH3])CCl,Si4–H12,1.479,1.922,-3.186,0.974

# C=C[C@H](CC(=O)O)N/C=C/OC(F)(F)F

atom x y z Fx Fy Fz
C1 0.871 -0.465 -2.373 -0.003 -0.001 -0.051
C2 -0.035 -0.825 -1.468 -0.033 -0.032 0.011
C3 0.257 -0.956 0.002 -0.007 -0.007 -0.003
C4 0.388 -2.449 0.337 0.034 -0.001 -0.013
C5 0.762 -2.688 1.774 -0.016 0.015 0.027
O6 0.112 -2.326 2.725 0.013 -0.013 -0.020
O7 1.921 -3.352 1.905 -0.006 0.004 -0.013
N8 -0.808 -0.381 0.799 -0.007 0.008 0.008
C9 -0.919 0.996 0.886 0.093 -0.041 -0.099
C10 -0.281 1.901 0.141 1.768 -0.411 -1.948
O11 -0.525 3.256 0.412 0.064 -0.081 -0.035
C12 -1.087 3.937 -0.599 -0.018 0.004 -0.061
F13 -1.193 5.202 -0.233 0.001 0.007 0.015
F14 -0.359 3.884 -1.719 0.003 0.016 0.007
F15 -2.304 3.488 -0.911 0.004 -0.002 0.012
H16 0.631 -0.419 -3.425 0.002 -0.005 0.019
H17 1.879 -0.196 -2.081 0.019 0.000 0.004
H18 -1.048 -1.076 -1.764 0.019 0.005 0.010
H19 1.216 -0.460 0.213 0.007 0.004 0.002
H20 1.131 -2.897 -0.316 -0.009 -0.002 0.005
H21 -0.574 -2.932 0.160 -0.012 -0.002 -0.001
H22 2.073 -3.456 2.854 -0.001 0.004 0.005
H23 -0.921 -0.841 1.691 0.002 -0.003 -0.002
H24 -1.616 1.349 1.633 -0.024 0.020 0.015
H25 0.498 1.687 -0.724 -1.894 0.516 2.107

# O=P(O)(O)C/C=C\CC(F)(F)F

atom x y z Fx Fy Fz
O1 1.501 1.669 -0.550 0.023 0.035 0.039
P2 2.085 0.359 -0.269 -0.171 0.015 -0.332
O3 2.952 0.332 1.067 -0.013 -0.067 -0.009
O4 3.075 -0.209 -1.367 0.035 0.023 0.025
C5 0.937 -1.004 -0.103 -2.032 -0.148 -3.034
C6 0.054 -0.834 1.102 -0.064 0.007 -0.321
C7 -1.056 -0.095 1.148 -0.041 0.040 0.059
C8 -1.611 0.706 0.008 0.006 0.018 -0.027
C9 -2.737 -0.010 -0.690 0.007 0.032 0.012
F10 -2.320 -1.145 -1.271 -0.039 -0.011 -0.007
F11 -3.273 0.749 -1.652 0.000 -0.006 -0.007
F12 -3.725 -0.339 0.151 -0.006 -0.010 0.003
H13 2.792 1.125 1.585 -0.016 0.022 0.013
H14 3.562 0.491 -1.813 -0.019 -0.021 0.017
H15 1.515 -1.925 -0.031 -0.154 -0.034 -0.221
H16 0.190 -1.060 -1.305 2.468 0.158 3.786
H17 0.367 -1.349 2.000 0.021 -0.041 -0.021
H18 -1.616 -0.070 2.074 0.008 0.003 -0.004
H19 -2.015 1.651 0.369 0.000 -0.021 0.008
H20 -0.851 0.944 -0.733 -0.014 0.003 0.022

# C#CCC[C@H](O)[C@@H](O)CC#N

atom x y z Fx Fy Fz
C1 -0.573 -1.350 -3.371 0.002 0.024 -0.059
C2 -0.611 -1.740 -2.230 0.038 0.018 0.055
C3 -0.643 -2.183 -0.835 -0.046 -0.078 0.172
C4 0.290 -1.390 0.086 -0.268 -1.327 2.995
C5 -0.059 0.088 0.183 -0.077 -0.058 0.246
O6 0.311 0.815 -0.984 0.045 -0.062 -0.007
C7 0.702 0.772 1.312 0.017 0.029 0.050
O8 2.085 0.776 1.044 -0.018 -0.006 -0.019
C9 0.221 2.215 1.525 -0.004 -0.031 -0.013
C10 -1.174 2.259 1.957 -0.024 0.008 0.008
N11 -2.280 2.243 2.295 0.021 -0.003 -0.005
H12 -0.547 -1.025 -4.382 -0.002 -0.010 0.020
H13 -1.669 -2.107 -0.470 0.011 -0.003 -0.001
H14 -0.374 -3.239 -0.803 0.003 0.000 0.001
H15 1.324 -1.492 -0.242 0.019 -0.084 0.173
H16 0.203 -1.913 1.285 0.266 1.550 -3.560
H17 -1.135 0.195 0.368 0.014 -0.007 -0.004
H18 0.014 0.327 -1.760 -0.010 0.004 -0.019
H19 0.558 0.210 2.236 -0.004 0.007 -0.035
H20 2.171 0.997 0.109 0.008 0.007 0.014
H21 0.846 2.685 2.281 0.009 0.005 0.005
H22 0.325 2.770 0.595 -0.003 0.019 -0.015

# CC(=O)C[C@H]1C[C@@H]1/C=C/OC(F)(F)F

atom x y z Fx Fy Fz
C1 -3.339 -0.300 1.653 -0.013 0.013 -0.011
C2 -1.911 -0.164 1.193 -0.011 -0.020 0.004
O3 -1.413 0.916 0.960 0.009 0.017 -0.004
C4 -1.121 -1.452 1.052 -0.024 -0.014 0.020
C5 0.262 -1.221 0.527 -0.040 -0.011 -0.064
C6 1.032 -2.321 -0.145 -6.363 0.166 -1.038
C7 0.496 -1.164 -0.954 -0.098 -0.026 0.008
C8 1.410 -0.154 -1.534 0.012 0.009 0.018
C9 1.456 1.085 -1.063 0.010 -0.025 -0.022
O10 2.341 1.998 -1.624 -0.001 0.010 -0.009
C11 2.188 3.272 -1.223 -0.008 -0.014 0.017
F12 2.343 3.411 0.096 0.004 0.002 0.001
F13 0.984 3.758 -1.525 0.004 0.003 -0.001
F14 3.103 4.003 -1.831 0.003 0.003 -0.009
H15 -3.894 -0.943 0.968 0.010 0.007 0.003
H16 -3.368 -0.774 2.634 0.003 -0.004 0.003
H17 -3.806 0.678 1.703 0.003 -0.008 0.003
H18 -1.683 -2.130 0.403 0.020 0.008 0.002
H19 -1.099 -1.936 2.035 -0.008 0.013 -0.019
H20 0.853 -0.531 1.111 0.012 -0.003 0.012
H21 1.970 -2.354 0.008 6.555 -0.195 1.068
H22 0.553 -3.282 -0.270 -0.088 0.035 -0.007
H23 -0.363 -1.408 -1.569 0.014 0.017 0.023
H24 2.038 -0.428 -2.373 0.004 0.013 -0.007
H25 0.843 1.445 -0.249 -0.012 0.004 0.008

# C=C(C)CBc1ccc(Cl)cc1

atom x y z Fx Fy Fz
C1 1.831 0.836 -1.464 0.027 -0.001 0.040
C2 0.640 1.007 -2.050 -0.035 -0.013 -0.033
C3 0.425 0.769 -3.513 0.014 0.026 0.013
C4 -0.591 1.363 -1.239 -0.006 0.031 -0.004
B5 -0.898 -0.051 -0.644 0.002 0.022 -0.039
C6 -0.638 -0.459 0.829 0.039 0.243 -0.069
C7 -0.843 -1.791 1.221 0.016 0.012 0.058
C8 -0.630 -2.214 2.526 -0.001 -0.013 0.027
C9 -0.203 -1.284 3.466 -0.012 -0.002 -0.067
Cl10 0.068 -1.791 5.096 0.003 0.011 0.001
C11 0.010 0.047 3.124 0.046 0.219 0.009
C12 -0.210 0.444 1.813 0.543 3.509 -0.901
H13 2.700 0.549 -2.038 0.006 0.001 -0.013
H14 1.963 0.993 -0.401 -0.009 -0.005 -0.009
H15 0.102 1.692 -3.999 -0.001 -0.005 -0.002
H16 1.332 0.416 -3.999 0.000 -0.004 0.001
H17 -0.364 0.033 -3.666 -0.009 -0.010 -0.005
H18 -0.363 2.131 -0.501 -0.012 -0.031 -0.032
H19 -1.373 1.731 -1.902 0.008 -0.010 0.004
H20 -1.287 -0.901 -1.391 0.001 0.001 0.009
H21 -1.175 -2.508 0.482 0.002 0.002 -0.015
H22 -0.789 -3.241 2.820 0.001 0.010 -0.007
H23 0.339 0.748 3.877 0.000 -0.011 0.001
H24 -0.013 1.689 1.501 -0.621 -3.984 1.032

# O=C(O)[C@H](O)C[C@H]1CO1

atom x y z Fx Fy Fz
O1 -0.073 -1.876 2.503 -0.025 -0.011 0.017
C2 0.765 -1.391 1.795 0.013 0.002 -0.011
O3 2.017 -1.169 2.198 0.025 0.016 -0.007
C4 0.467 -0.967 0.362 -0.082 -0.121 -0.061
O5 1.669 -0.502 -0.227 0.017 0.049 -0.013
C6 -0.622 0.099 0.358 -2.134 -4.948 -2.693
C7 -1.046 0.428 -1.042 -0.063 -0.116 -0.086
C8 -1.143 1.807 -1.512 0.010 -0.024 0.008
O9 -0.010 1.005 -1.869 -0.004 0.000 0.007
H10 2.481 -0.769 1.444 -0.005 -0.011 0.014
H11 0.111 -1.860 -0.160 0.022 -0.001 0.015
H12 1.444 0.146 -0.906 0.007 -0.019 0.007
H13 -0.287 0.887 0.792 2.210 5.199 2.858
H14 -1.473 -0.272 0.930 -0.006 -0.068 -0.070
H15 -1.623 -0.328 -1.563 0.013 0.025 -0.004
H16 -0.930 2.610 -0.820 0.003 0.024 0.003
H17 -1.794 2.047 -2.342 -0.003 0.005 0.015

# O[C@H](C[SiH3])CCl

atom x y z Fx Fy Fz
O1 0.233 1.271 -0.842 -0.007 -0.013 -0.036
C2 0.250 0.502 0.347 0.087 0.011 0.003
C3 -0.412 -0.826 0.028 -0.083 -0.160 0.019
Si4 0.334 -1.642 -1.493 -0.759 -2.637 0.002
C5 -0.480 1.215 1.466 -0.003 -0.019 0.014
Cl6 0.321 2.772 1.843 -0.004 -0.019 -0.016
H7 0.618 2.130 -0.645 0.007 0.012 0.003
H8 1.285 0.328 0.665 -0.010 0.008 -0.003
H9 -0.309 -1.501 0.880 -0.010 0.014 -0.011
H10 -1.482 -0.673 -0.139 0.009 -0.016 -0.008
H11 1.807 -1.569 -1.410 -0.050 -0.118 -0.005
H12 -0.186 -3.492 -1.514 0.860 3.068 0.036
H13 -0.127 -1.013 -2.740 -0.030 -0.135 0.010
H14 -1.500 1.447 1.172 0.000 -0.001 -0.002
H15 -0.473 0.625 2.379 -0.005 0.005 -0.004